Relaxed molecules: calculated positions (Å); atoms in the order of the SMILES, hydrogens last

atom x y z
C1 1.423 -1.972 2.185
N2 1.283 -0.727 1.445
C3 0.149 -0.326 1.036
C4 0.077 0.979 0.279
N5 -0.468 0.772 -1.068
C6 0.510 0.107 -1.924
C7 -0.886 2.037 -1.658
C8 -1.171 -1.053 1.256
O9 -1.406 -1.686 2.251
O10 -2.051 -0.921 0.263
H11 2.438 -2.332 2.036
H12 0.705 -2.738 1.901
H13 1.285 -1.765 3.246
H14 1.078 1.423 0.259
H15 -0.597 1.658 0.805
H16 0.827 -0.829 -1.469
H17 0.054 -0.108 -2.888
H18 1.397 0.734 -2.080
H19 -1.296 1.854 -2.649
H20 -0.047 2.737 -1.752
H21 -1.657 2.493 -1.041
H22 -1.649 -0.334 -0.433

Bonds of each atom but hydrogen, with their lengths:
C1: N2 1.455, H11 1.087, H12 1.088, H13 1.090
N2: C1 1.455, C3 1.270
C3: N2 1.270, C4 1.510, C8 1.523
C4: C3 1.510, N5 1.468, H14 1.095, H15 1.092
N5: C4 1.468, C6 1.460, C7 1.457
C6: N5 1.460, H16 1.088, H17 1.088, H18 1.097
C7: N5 1.457, H19 1.088, H20 1.097, H21 1.088
C8: C3 1.523, O9 1.202, O10 1.333
O9: C8 1.202
O10: C8 1.333, H22 0.995

Double bonds: N2=C3, C8=O9

N2=C3 Z: C1 and C8 on the same side

SMILES: C/N=C(/CN(C)C)C(=O)O

---

atom x y z
C1 -0.731 1.917 -0.061
C2 -0.281 0.650 -0.777
C3 -0.038 -0.467 0.192
O4 1.177 -0.378 0.968
C5 1.035 -1.439 0.031
S6 0.974 -3.114 0.629
H7 0.023 2.233 0.659
H8 -0.891 2.730 -0.766
H9 -1.663 1.750 0.478
H10 -1.036 0.329 -1.497
H11 0.641 0.836 -1.330
H12 -0.896 -0.778 0.783
H13 1.683 -1.370 -0.836
H14 0.004 -2.899 1.525

Bonds of each atom but hydrogen, with their lengths:
C1: C2 1.523, H7 1.089, H8 1.088, H9 1.090
C2: C1 1.523, C3 1.499, H10 1.092, H11 1.091
C3: C2 1.499, O4 1.444, C5 1.457, H12 1.087
O4: C3 1.444, C5 1.423
C5: C3 1.457, O4 1.423, S6 1.780, H13 1.085
S6: C5 1.780, H14 1.338

SMILES: CC[C@@H]1O[C@H]1S